Computed bonds broken and formed (gas phase, 298.15 K, bond dissociation enthalpies in kJ/mol, from a machine-learned potential, ±2 kJ/mol)

O=CCC=CC1CO1 + Br (hydrogen bromide) -> O=CBr + CC=CC1CO1; broken C-C in O=CCC=CC1CO1 280.4, Br-H in Br (hydrogen bromide) 364.7; formed C-Br in O=CBr 283.1, C-H in CC=CC1CO1 359.5; ΔH 645.1 - 642.6 = 2.5 kJ/mol